One bond to hydrogen stretched or pressed, calculated positions (Å) and forces (kJ/mol/Å, ±0.9). Atoms in the order of the SMILES, hydrogens last

molecule	bond	relaxed length (Å)	length (Å)	force on H, away from its neighbour (kJ/mol/Å)	energy above the relaxed shape (kJ/mol)
O=C(/C=C/[C@@H](O)S)c1ccc(C(F)(F)F)cc1	C16–H25	1.080	1.405	-466.3	101.9
N[C@H]1[C@H]2C=C[C@@H]12	C2–H9	1.085	0.999	369.1	14.8
COCC(=O)CC(=O)c1ccc([N+](=O)[O-])cc1	C6–H24	1.091	1.418	-434.5	96.1

**O=C(/C=C/[C@@H](O)S)c1ccc(C(F)(F)F)cc1**

26
positions, forces
O 0.305 -1.388 2.121 -1.4 0.9 -1.8
C 0.401 -0.615 1.185 3.0 -0.8 1.0
C 1.493 0.387 1.115 3.0 0.0 2.7
C 2.515 0.317 1.972 -1.4 2.2 -3.8
C 3.640 1.292 1.998 -2.2 0.2 0.9
O 3.534 2.169 0.908 -0.6 -0.1 -0.5
S 3.685 2.158 3.605 -0.5 -0.5 -0.7
C -0.602 -0.657 0.075 -8.7 -4.1 0.1
C -1.791 -1.353 0.294 -0.5 0.5 -1.2
C -2.753 -1.432 -0.701 11.0 4.0 3.2
C -2.520 -0.820 -1.929 -2.5 12.2 -33.2
C -3.530 -0.925 -3.036 2.4 4.3 -5.9
F -4.738 -1.266 -2.585 -0.5 -0.3 1.2
F -3.659 0.232 -3.697 -4.7 -4.1 2.2
F -3.171 -1.847 -3.940 -0.4 0.0 2.0
C -1.333 -0.136 -2.166 67.5 174.5 -354.5
C -0.379 -0.050 -1.161 12.9 17.5 -27.4
H 1.462 1.173 0.377 -0.1 0.8 -0.7
H 2.543 -0.474 2.710 0.1 -1.2 1.2
H 4.591 0.752 1.983 1.4 -1.1 0.3
H 4.134 2.902 1.063 0.7 0.4 0.2
H 2.408 2.556 3.565 0.0 0.2 0.3
H -1.943 -1.824 1.253 -0.4 -1.2 2.0
H -3.678 -1.959 -0.527 -2.3 -0.2 -2.1
H -1.108 0.473 -3.412 -76.1 -203.6 412.6
H 0.542 0.479 -1.358 0.6 -0.6 2.3

**N[C@H]1[C@H]2C=C[C@@H]12**

13
positions, forces
N 1.654 0.174 -0.762 -0.8 6.8 1.7
C 0.563 -0.718 -0.514 -63.8 321.7 128.4
C -0.343 -0.759 0.717 -0.4 4.6 -1.5
C -0.641 0.643 1.192 -0.8 2.5 1.4
C -1.094 1.048 -0.008 1.0 -0.5 1.4
C -0.872 -0.304 -0.654 -0.1 4.0 3.8
H 2.473 -0.123 -0.247 -0.2 0.7 0.2
H 1.417 1.104 -0.442 1.7 0.1 0.1
H 0.739 -1.632 -0.876 66.0 -337.7 -133.5
H -0.588 -1.684 1.215 -0.3 -0.5 0.0
H -0.399 1.161 2.108 -0.8 -0.7 -0.9
H -1.353 2.011 -0.421 -0.5 0.3 -0.1
H -1.570 -0.840 -1.276 -1.1 -1.1 -0.8

**COCC(=O)CC(=O)c1ccc([N+](=O)[O-])cc1**

28
positions, forces
C -0.942 -2.414 -2.957 -0.8 -1.1 -1.0
O 0.179 -1.957 -2.230 0.9 1.1 1.7
C 0.851 -3.018 -1.596 -4.0 3.5 -2.1
C 1.854 -2.469 -0.606 33.4 4.6 25.0
O 2.738 -3.168 -0.172 -3.7 -6.5 -5.6
C 1.684 -1.028 -0.182 262.3 83.5 213.8
C 0.378 -0.833 0.558 22.1 12.7 20.7
O -0.318 -1.778 0.866 3.3 -3.7 -5.5
C -0.023 0.559 0.933 -2.0 1.4 -0.7
C -1.233 0.733 1.609 0.2 -2.8 -0.8
C -1.650 1.998 1.989 -0.9 0.4 -0.1
C -0.834 3.078 1.685 0.9 0.7 -0.4
N -1.268 4.426 2.085 2.5 1.8 -1.8
O -2.343 4.526 2.655 -0.5 0.2 0.7
O -0.526 5.360 1.820 -1.8 -2.0 0.8
C 0.372 2.941 1.018 -2.6 -2.0 0.6
C 0.774 1.666 0.641 -1.0 2.6 0.0
H -1.665 -2.892 -2.291 0.8 0.4 -0.9
H -0.645 -3.126 -3.731 -0.2 0.2 0.6
H -1.397 -1.547 -3.425 -0.8 0.6 -0.1
H 1.379 -3.651 -2.315 1.0 0.5 0.8
H 0.153 -3.643 -1.028 -0.3 0.9 1.1
H 1.694 -0.386 -1.062 20.8 10.7 11.5
H 2.769 -0.676 0.661 -332.8 -108.5 -257.5
H -1.832 -0.138 1.830 0.5 1.4 -0.3
H -2.580 2.161 2.510 0.5 -0.4 0.1
H 0.969 3.813 0.808 1.1 1.1 -0.6
H 1.713 1.545 0.123 1.0 -0.8 0.2